Vibrations (calculated, gas phase, harmonic):

C=C(C#N)/C=C\C(=O)O, C6H5NO2

Frequencies (harmonic, cm-1): 27, 41, 147, 191, 242, 271, 360, 387, 522, 560, 595, 628, 701, 720, 771, 810, 843, 923, 979, 995, 1018, 1167, 1249, 1275, 1342, 1450, 1478, 1648, 1689, 1795, 2277, 3162, 3178, 3205, 3297, 3775
Zero-point energy: 261.5 kJ/mol
Entropy at 298.15 K (vibrations below 60 cm^-1 counted as 60): 387.6 J/(mol K)
Rotational constants (GHz): 4.301, 0.847, 0.744

CSCC(=O)NCOC(C)=O, C6H11NO3S

Frequencies (harmonic, cm-1): 26, 35, 41, 62, 74, 105, 153, 170, 190, 231, 275, 314, 362, 433, 479, 576, 604, 628, 640, 684, 729, 796, 865, 898, 952, 975, 985, 1017, 1054, 1074, 1126, 1153, 1201, 1256, 1263, 1288, 1318, 1364, 1405, 1437, 1446, 1479, 1482, 1488, 1492, 1502, 1560, 1767, 1800, 3042, 3066, 3069, 3105, 3130, 3134, 3142, 3151, 3173, 3183, 3585
Zero-point energy: 460.8 kJ/mol
Entropy at 298.15 K (vibrations below 60 cm^-1 counted as 60): 487.2 J/(mol K)
Rotational constants (GHz): 1.717, 0.455, 0.406